Geometry and vibrations, calculated (isolated molecules, Å, at the energy minimum)

C#CCC(=O)[C@H](N)O, C5H7NO2

15
C#CCC(=O)[C@H](N)O C5H7NO2
O -1.24 1.99 -0.61
C -0.92 -0.28 0.07
O -2.12 -0.41 -0.02
H 2.60 -1.94 -2.18
C -0.01 -1.44 0.43
H 0.89 2.29 1.00
H -0.40 1.70 1.80
C -0.28 1.09 -0.13
H -2.09 1.53 -0.54
H 0.52 1.00 -0.86
H -0.62 -2.33 0.54
N 0.32 1.47 1.13
H 0.46 -1.21 1.39
C 1.86 -1.80 -1.43
C 1.03 -1.65 -0.58

Harmonic vibrations (cm^-1): 24, 64, 123, 243, 280, 315, 337, 370, 433, 473, 510, 577, 650, 666, 712, 802, 860, 938, 979, 1084, 1132, 1179, 1195, 1250, 1289, 1322, 1404, 1456, 1477, 1673, 1780, 2181, 3063, 3076, 3126, 3462, 3506, 3596, 3719
Zero-point energy: 73.4 kcal/mol
Entropy at 298.15 K (vibrations below 60 cm^-1 counted as 60): 385.1 J/(mol K)
Rotational constants (GHz): 3.089, 1.417, 1.231

C#CCC(=O)[C@H](O)C(=C)C, C8H10O2

20
C#CCC(=O)[C@H](O)C(=C)C C8H10O2
C -0.22 0.24 1.37
C 0.92 0.09 -0.83
H 0.48 0.05 -2.89
C 0.38 -0.44 -1.93
H -1.56 1.15 0.01
C 0.74 -0.59 0.51
H 2.73 1.17 -0.47
H -2.18 0.97 1.66
O 0.17 0.72 2.41
C -2.30 -0.75 0.45
H -0.18 -1.36 -1.89
H 1.28 2.09 -0.14
H 1.76 1.80 -1.82
O 1.96 -0.73 1.19
H 1.88 -0.22 2.00
C -2.85 -1.77 0.12
C -1.63 0.47 0.87
C 1.71 1.36 -0.82
H -3.35 -2.67 -0.16
H 0.28 -1.57 0.36

Harmonic vibrations (cm^-1): 40, 54, 83, 124, 150, 178, 253, 297, 316, 355, 395, 413, 453, 512, 547, 580, 653, 663, 684, 727, 819, 880, 929, 944, 983, 992, 1039, 1074, 1119, 1182, 1214, 1278, 1316, 1319, 1335, 1414, 1428, 1454, 1458, 1485, 1504, 1705, 1770, 2182, 3029, 3044, 3047, 3101, 3118, 3138, 3145, 3236, 3460, 3715
Zero-point energy: 100.5 kcal/mol
Entropy at 298.15 K (vibrations below 60 cm^-1 counted as 60): 434.1 J/(mol K)
Rotational constants (GHz): 1.681, 1.103, 0.852

C#CCC(=O)[C@H](O)C(=O)O, C6H6O4

16
C#CCC(=O)[C@H](O)C(=O)O C6H6O4
O -0.99 -2.03 1.99
C 0.40 2.06 -0.74
C -0.16 -0.31 -0.92
H 1.09 -0.06 0.81
H 2.07 3.51 -0.27
H -1.03 1.23 -2.06
C -0.78 -0.83 1.46
O -0.13 -1.09 -1.84
H 0.80 -2.31 -0.62
C -0.66 1.10 -1.05
H -1.48 1.24 -0.34
C 1.29 2.82 -0.49
H -0.33 -2.62 1.59
O -1.43 0.14 1.75
C 0.37 -0.79 0.44
O 0.95 -2.05 0.30

Harmonic vibrations (cm^-1): 30, 59, 99, 124, 197, 290, 317, 328, 375, 434, 490, 559, 591, 597, 653, 661, 676, 736, 776, 870, 913, 970, 981, 1118, 1178, 1209, 1236, 1286, 1323, 1338, 1406, 1420, 1454, 1776, 1841, 2183, 3061, 3073, 3129, 3463, 3638, 3662
Zero-point energy: 72.2 kcal/mol
Entropy at 298.15 K (vibrations below 60 cm^-1 counted as 60): 412.3 J/(mol K)
Rotational constants (GHz): 1.945, 0.997, 0.818

C#CCC(=O)[C@H](O)C(C)(C)C, C9H14O2

25
C#CCC(=O)[C@H](O)C(C)(C)C C9H14O2
H 1.15 1.81 0.90
C 1.66 -0.44 -1.69
H -1.74 0.16 2.58
C 0.58 0.61 -1.49
C 0.78 -2.95 -1.87
H -2.51 0.95 1.20
H 2.19 -0.16 -2.61
H 2.38 -0.34 -0.88
H -1.17 1.99 -1.50
O 0.73 1.71 -1.99
H 0.08 -1.77 0.93
C 0.44 -0.81 1.31
C -0.46 0.34 0.85
H 0.43 -3.94 -1.95
H -2.27 -0.80 1.20
H 1.47 -0.69 0.99
C -1.83 0.16 1.49
O -1.65 1.29 -1.05
C 1.18 -1.81 -1.78
H 0.44 -0.85 2.39
H -1.05 -0.66 -0.97
H 0.20 1.71 2.38
C -0.68 0.33 -0.69
H -0.48 2.50 0.95
C 0.14 1.67 1.29

Harmonic vibrations (cm^-1): 20, 63, 92, 122, 183, 228, 242, 258, 277, 284, 321, 340, 359, 382, 390, 405, 463, 512, 528, 576, 644, 653, 668, 779, 848, 916, 943, 954, 957, 965, 991, 1048, 1052, 1106, 1179, 1198, 1249, 1261, 1271, 1306, 1317, 1349, 1400, 1405, 1431, 1447, 1454, 1485, 1488, 1497, 1510, 1517, 1527, 1754, 2182, 3030, 3033, 3040, 3047, 3053, 3100, 3102, 3108, 3112, 3122, 3124, 3142, 3461, 3727
Zero-point energy: 132.9 kcal/mol
Entropy at 298.15 K (vibrations below 60 cm^-1 counted as 60): 457.6 J/(mol K)
Rotational constants (GHz): 1.402, 0.901, 0.726